Computed positions (Å), relaxed molecules. Atoms in no particular order

H1: at (1.757, -4.497, -3.405)
H2: at (-0.673, 5.518, 2.311)
C3: at (-0.953, 1.661, -0.205)
H4: at (-0.922, 4.292, 0.186)
C5: at (-0.537, 3.739, 3.507)
N6: at (-0.202, -3.875, -3.653)
H7: at (-0.733, 0.579, 2.301)
C8: at (0.663, -0.214, 0.119)
C9: at (0.876, -4.318, -2.785)
H10: at (-1.050, -3.733, -3.121)
C11: at (-0.686, 1.659, 2.296)
C12: at (-0.672, 4.437, 2.311)
H13: at (2.077, -3.787, -1.017)
C14: at (0.715, -2.236, -1.351)
H15: at (-1.614, 2.151, -0.913)
H16: at (-0.472, 1.799, 4.423)
C17: at (1.152, -1.423, -0.233)
H18: at (1.087, 0.265, 0.992)
H19: at (-0.616, 0.157, -1.591)
C20: at (1.269, -3.421, -1.644)
H21: at (-0.435, 4.275, 4.440)
H22: at (0.604, -5.296, -2.381)
C23: at (-0.352, 0.522, -0.607)
H24: at (-0.097, -1.870, -1.967)
H25: at (1.947, -1.843, 0.372)
C26: at (-0.552, 2.349, 3.495)
H27: at (0.029, -2.988, -4.080)
C28: at (-0.812, 3.747, 1.115)
C29: at (-0.800, 2.348, 1.084)

Bonds of each atom but hydrogen, with their lengths:
C3: H15 1.085, C23 1.349, C29 1.469
C5: C12 1.391, H21 1.081, C26 1.390
N6: C9 1.453, H10 1.011, H27 1.011
C8: C17 1.351, H18 1.082, C23 1.449
C9: H1 1.092, N6 1.453, C20 1.504, H22 1.093
C11: H7 1.081, C26 1.390, C29 1.399
C12: H2 1.081, C5 1.391, C28 1.388
C14: C17 1.450, C20 1.341, H24 1.083
C17: C8 1.351, C14 1.450, H25 1.084
C20: C9 1.504, H13 1.086, C14 1.341
C23: C3 1.349, C8 1.449, H19 1.082
C26: C5 1.390, C11 1.390, H16 1.082
C28: H4 1.083, C12 1.388, C29 1.399
C29: C3 1.469, C11 1.399, C28 1.399

Double bonds: C3=C23, C8=C17, C14=C20
Aromatic bonds: C5:C12, C5:C26, C11:C26, C11:C29, C12:C28, C28:C29

C20=C14 E: C9 and C17 on opposite sides
C17=C8 Z: C14 and C23 on the same side
C23=C3 Z: C8 and C29 on the same side

SMILES: NC/C=C/C=C\C=C/c1ccccc1

Atoms in the order of the SMILES: N6, C9, C20, C14, C17, C8, C23, C3, C29, C11, C26, C5, C12, C28

---

C1: at (0.434, 0.365, 2.698)
H2: at (1.727, -0.301, -0.258)
C3: at (-0.921, 0.470, -0.178)
H4: at (2.528, -0.766, -1.774)
O5: at (-0.560, 1.587, 0.090)
H6: at (1.699, 0.812, -1.608)
H7: at (-1.485, -0.150, 3.375)
H8: at (-1.725, -0.825, -1.705)
H9: at (-1.401, 1.317, 2.370)
C10: at (0.405, -0.886, -1.824)
C11: at (-0.902, -0.129, -1.557)
H12: at (-0.972, 0.690, -2.273)
O13: at (0.374, -1.942, -2.409)
C14: at (1.677, -0.245, -1.348)
N15: at (1.584, 0.386, 2.819)
S16: at (-1.446, -0.691, 1.070)
C17: at (-1.013, 0.312, 2.511)

Bonds of each atom but hydrogen, with their lengths:
C1: N15 1.157, C17 1.460
C3: O5 1.204, C11 1.504, S16 1.784
O5: C3 1.204
C10: C11 1.534, O13 1.208, C14 1.502
C11: C3 1.504, H8 1.088, C10 1.534, H12 1.090
O13: C10 1.208
C14: H2 1.093, H4 1.085, H6 1.089, C10 1.502
N15: C1 1.157
S16: C3 1.784, C17 1.808
C17: C1 1.460, H7 1.088, H9 1.086, S16 1.808

Double bonds: C3=O5, C10=O13
Triple bond: C1#N15

SMILES: CC(=O)CC(=O)SCC#N

Atoms in the order of the SMILES: C14, C10, O13, C11, C3, O5, S16, C17, C1, N15